Calculated conformers (gas phase, atoms numbered as in the SMILES, hydrogens last, machine-learned potential, ±0.4 kJ/mol)

**CN(C)C(=O)/C=C/CO**

conformer: shape, energy above the lowest (kJ/mol)
1: C1-N2-C4-O5 -171°; N2-C4-C6-C7 -166°; C6-C7-C8-O9 5°; C7-C8-O9-H20 66°, 0.0
2: C1-N2-C4-O5 -5°; N2-C4-C6-C7 171°; C6-C7-C8-O9 0°; C7-C8-O9-H20 -180°, 0.3
3: C1-N2-C4-O5 172°; N2-C4-C6-C7 164°; C6-C7-C8-O9 -126°; C7-C8-O9-H20 55°, 3.5
4: C1-N2-C4-O5 0°; N2-C4-C6-C7 -169°; C6-C7-C8-O9 -124°; C7-C8-O9-H20 55°, 4.0
5: C1-N2-C4-O5 -6°; N2-C4-C6-C7 175°; C6-C7-C8-O9 -120°; C7-C8-O9-H20 -59°, 7.1

**CN(C)[C@H](O)/C=C/C(=O)C=O**

1: C1-N2-C4-O5 59°; N2-C4-O5-H19 72°; N2-C4-C6-C7 132°; C6-C7-C8-O9 -1°; C7-C8-C10-O11 0°, 0.0
2: C1-N2-C4-O5 -162°; N2-C4-O5-H19 44°; N2-C4-C6-C7 121°; C6-C7-C8-O9 -1°; C7-C8-C10-O11 -1°, 0.6
3: C1-N2-C4-O5 71°; N2-C4-O5-H19 44°; N2-C4-C6-C7 123°; C6-C7-C8-O9 -173°; C7-C8-C10-O11 14°, 2.7
4: C1-N2-C4-O5 59°; N2-C4-O5-H19 165°; N2-C4-C6-C7 121°; C6-C7-C8-O9 -3°; C7-C8-C10-O11 1°, 2.9
5: C1-N2-C4-O5 65°; N2-C4-O5-H19 -69°; N2-C4-C6-C7 143°; C6-C7-C8-O9 -171°; C7-C8-C10-O11 17°, 3.6

**CN(C)[C@H](O)/C=C\C(=O)C=O**

1: C1-N2-C4-O5 53°; N2-C4-O5-H19 79°; N2-C4-C6-C7 -35°; C6-C7-C8-O9 138°; C7-C8-C10-O11 -31°, 0.0
2: C1-N2-C4-O5 52°; N2-C4-O5-H19 163°; N2-C4-C6-C7 -169°; C6-C7-C8-O9 -11°; C7-C8-C10-O11 4°; hydrogen bond O5-H···O9 1.98 Å, 3.0
3: C1-N2-C4-O5 60°; N2-C4-O5-H19 -78°; N2-C4-C6-C7 105°; C6-C7-C8-O9 -7°; C7-C8-C10-O11 1°; hydrogen bond O5-H···O9 1.78 Å, 4.4

**CN(C)[C@H](O)/C=C/C(=O)O**

1: C1-N2-C4-O5 -162°; N2-C4-O5-H18 44°; N2-C4-C6-C7 121°; C6-C7-C8-O9 -1°; C7-C8-O10-H21 -180°, 0.0
2: C1-N2-C4-O5 -63°; N2-C4-O5-H18 -71°; N2-C4-C6-C7 141°; C6-C7-C8-O9 179°; C7-C8-O10-H21 180°, 1.2
3: C1-N2-C4-O5 -162°; N2-C4-O5-H18 44°; N2-C4-C6-C7 121°; C6-C7-C8-O9 179°; C7-C8-O10-H21 180°, 2.0
4: C1-N2-C4-O5 -67°; N2-C4-O5-H18 163°; N2-C4-C6-C7 122°; C6-C7-C8-O9 -2°; C7-C8-O10-H21 -180°, 2.9
5: C1-N2-C4-O5 -70°; N2-C4-O5-H18 -76°; N2-C4-C6-C7 -18°; C6-C7-C8-O9 -180°; C7-C8-O10-H21 -180°, 5.0

**CN(C)[C@H](O)/C=C\C(=O)O**

1: C1-N2-C4-O5 -72°; N2-C4-O5-H18 165°; N2-C4-C6-C7 -170°; C6-C7-C8-O9 -9°; C7-C8-O10-H21 180°; hydrogen bond O5-H···O9 1.96 Å, 0.0
2: C1-N2-C4-O5 -65°; N2-C4-O5-H18 -81°; N2-C4-C6-C7 105°; C6-C7-C8-O9 -8°; C7-C8-O10-H21 179°; hydrogen bond O5-H···O9 1.77 Å, 1.6
3: C1-N2-C4-O5 -68°; N2-C4-O5-H18 79°; N2-C4-C6-C7 -64°; C6-C7-C8-O9 -152°; C7-C8-O10-H21 5°; hydrogen bond O10-H···N2 1.73 Å, 1.9
4: C1-N2-C4-O5 68°; N2-C4-O5-H18 49°; N2-C4-C6-C7 -99°; C6-C7-C8-O9 4°; C7-C8-O10-H21 180°, 4.8
5: C1-N2-C4-O5 -66°; N2-C4-O5-H18 163°; N2-C4-C6-C7 -65°; C6-C7-C8-O9 -152°; C7-C8-O10-H21 5°; hydrogen bond O10-H···N2 1.73 Å, 4.9